## Geometry (computed, gas phase, Å, at the energy minimum)

43
C15H22N4S2
C 4.47 -2.24 0.06
N -1.01 0.33 -0.28
N 0.94 3.12 -0.67
C -3.81 1.60 1.65
C 1.39 -2.41 -0.64
H -2.49 1.19 3.27
H 5.31 -2.10 -0.62
H -0.38 1.46 2.07
H -1.41 2.74 -2.47
H -1.36 2.90 1.89
H 1.57 0.78 -1.30
C -0.01 2.54 -0.33
H 3.63 -3.59 -1.41
H 4.15 -4.35 0.08
C -2.34 2.28 -2.14
S -3.94 1.41 -0.15
H 4.87 -2.35 1.07
C -2.49 1.08 2.19
C -1.29 1.84 1.63
H 1.07 -2.92 -1.55
H -2.39 0.02 1.95
C 0.28 -0.29 -0.07
C 3.65 -3.47 -0.32
H -2.39 1.26 -2.51
H 2.23 -3.05 1.24
C 0.17 -1.81 0.08
H -3.18 2.83 -2.57
H -1.27 0.18 -1.25
C -2.59 3.71 -0.18
S 3.48 -0.71 0.11
C -2.43 2.31 -0.61
H 0.71 0.14 0.84
H -4.65 1.03 2.05
H 1.74 -4.36 0.18
N -2.73 4.80 0.19
C 2.19 -1.17 -1.11
H 2.68 -1.32 -2.07
H -0.76 -2.14 -0.38
C 2.22 -3.38 0.20
C -1.17 1.72 0.10
H 0.14 -2.10 1.13
H -3.97 2.65 1.90
N 1.18 -0.15 -1.22
SMILES: C[C@@]1(C#N)SCCC[C@@]1(C#N)N[C@H]1C[C@@H]2CCCS[C@@H]2N1

43
C15H22N4S2
H 5.23 -2.58 1.52
C 0.24 -0.31 -0.65
N -3.67 1.19 -2.46
S 3.53 -0.96 1.47
N -1.12 -0.06 -0.23
C -1.50 1.28 0.22
C 3.61 -3.60 0.52
C -3.79 0.34 0.90
C 4.46 -2.36 0.79
H -0.59 4.47 -0.88
C 2.32 -0.91 0.14
H 4.27 -4.40 0.16
C -2.64 4.08 -0.40
H -2.96 3.95 -1.43
H -1.04 2.17 -1.67
H -4.86 0.51 0.82
H -3.57 -0.65 0.53
H 0.29 2.22 -0.50
N -0.84 1.52 2.76
C 2.51 -3.36 -0.51
H 0.90 -0.06 1.28
C 0.44 -1.82 -0.96
H 3.17 -3.94 1.45
H -2.88 5.09 -0.09
C 1.59 -2.24 -0.05
H -0.86 3.98 0.79
C -3.39 1.26 -1.34
H 4.96 -2.03 -0.13
C -1.16 3.79 -0.24
H -0.47 -2.38 -0.79
H 1.19 -2.50 0.94
N 1.28 0.08 0.35
H 2.85 -0.66 -0.79
C -3.05 1.40 0.08
S -3.64 3.02 0.67
C -0.79 2.36 -0.62
H 0.43 0.28 -1.55
H -3.50 0.42 1.95
H 0.72 -1.95 -2.01
H 1.94 -4.28 -0.67
H 2.95 -3.08 -1.47
C -1.15 1.47 1.65
H -1.40 -0.74 0.46
SMILES: C[C@@]1(C#N)SCCC[C@]1(C#N)N[C@@H]1C[C@H]2CCCS[C@@H]2N1

36
C11H16N2O7
O 0.37 -1.29 3.93
O 2.19 -0.49 2.94
H -0.60 -3.80 0.24
H 0.48 -2.59 -0.48
N 0.43 0.37 0.95
H 0.92 -3.38 1.04
H -0.90 2.36 0.78
H -2.51 -0.75 1.24
C 0.19 2.18 -3.07
O -1.10 2.33 -2.57
H -2.61 -2.39 0.44
H -0.47 -0.30 -1.95
C -0.11 0.70 -0.35
C 1.14 1.14 -1.17
H 3.92 0.16 0.04
C -0.62 -1.90 1.22
C 0.09 -2.98 0.46
H -1.60 -3.32 2.34
C 1.04 -0.82 2.88
O 3.28 0.83 -0.22
C -1.12 1.84 -0.15
O 0.87 1.05 -2.56
H -2.09 1.36 -0.06
O -0.72 -0.38 -1.02
C 0.24 -0.71 1.58
H 1.43 2.15 -0.88
H -0.34 3.60 -1.14
C -2.08 -1.73 1.12
O 2.33 -0.96 -1.21
N -1.50 -2.31 2.34
C 2.30 0.20 -0.89
C -1.16 2.88 -1.26
H -0.51 -1.60 3.62
H 0.78 3.08 -2.86
H 0.11 2.01 -4.14
H -2.09 3.44 -1.20
SMILES: C[C@@]1(/C(=N\[C@@]2(O)CCOCO[C@@H]2C(=O)O)C(=O)O)CN1

31
C9H17NO3S
C -0.06 -1.94 3.16
C -2.27 0.26 -0.34
H -2.66 -0.71 -0.65
N -0.02 -2.06 0.42
O -1.35 0.25 2.69
H 1.45 -0.12 -3.11
H -0.77 0.83 -2.44
H -2.62 0.48 0.66
H -0.71 -0.91 -2.24
C 1.21 0.09 -2.07
H 1.69 -0.68 -1.47
H 1.63 2.80 0.04
H -0.45 1.90 1.02
C -0.30 0.02 -1.87
C -0.25 -0.81 0.56
H -2.65 1.02 -1.03
C 1.72 1.47 -1.66
H -0.71 2.37 -0.65
H -0.01 -1.65 4.21
O 1.12 0.28 2.54
C -0.73 0.26 -0.41
H 2.81 1.52 -1.77
H 0.83 -2.49 2.87
H -0.96 -2.51 2.96
C 1.32 1.79 -0.23
H 1.85 1.12 0.46
H 1.30 2.22 -2.34
S -0.12 -0.39 2.32
H 0.06 -3.48 -0.75
C -0.18 1.65 -0.01
O -0.16 -2.56 -0.87
SMILES: CC1(/C(=N\O)S(C)(=O)=O)CCCCC1

37
C10H18ClN3O4S
H 0.54 -2.16 -1.55
H 2.80 -2.28 -0.64
C 1.82 -0.58 -1.53
H -2.80 2.30 2.89
S -0.00 1.22 -0.46
H -2.28 -1.48 0.26
O -1.96 -0.89 -1.56
H 5.26 0.87 -1.04
N 3.75 0.04 0.61
C 4.18 -0.66 -0.59
H -4.03 2.98 1.81
H 2.07 0.22 -2.22
O 4.68 0.28 -1.52
H -5.60 0.09 1.81
N -1.51 -1.03 -0.22
H -1.06 0.11 1.41
Cl -4.90 -0.92 -0.21
H 2.23 1.22 1.38
O -2.76 2.07 -0.44
C 3.07 -1.43 -1.28
H -1.11 -0.90 -2.04
C 1.37 0.05 -0.22
H 2.77 1.68 -0.22
H 4.98 -1.35 -0.28
C -3.75 2.10 2.38
H -4.51 1.88 3.13
H 1.02 -0.73 0.46
H 3.45 -1.83 -2.22
C -2.57 1.17 0.34
C -4.67 -0.03 1.28
C 2.53 0.82 0.42
H 3.65 -0.61 1.37
N 0.75 -1.36 -2.14
O -3.56 -0.37 2.07
C -3.59 0.93 1.44
H 1.06 -1.73 -3.03
C -1.32 0.30 0.37
SMILES: C[C@@]1(C(=O)[C@@H](NO)S[C@@H]2CN[C@H](O)C[C@H]2N)O[C@@H]1Cl

37
C10H18ClN3O4S
H -1.22 -2.87 2.21
S -1.55 0.50 -0.67
O 1.08 -1.20 -2.18
H -0.43 3.13 -1.06
H -1.22 -0.83 -3.88
O -0.02 2.09 -3.17
C -1.33 -0.37 0.91
H -1.37 2.14 3.09
H 1.90 -2.05 2.65
C -0.70 -0.32 3.30
H -2.36 -0.64 1.17
C 0.09 -1.61 3.11
H 0.51 -1.36 0.40
N -1.67 1.64 2.26
H 0.23 0.82 1.75
C 2.04 -0.60 -3.00
H -1.71 -0.57 3.62
H 1.77 3.25 0.22
C -0.78 0.51 2.03
N -0.35 -2.40 1.98
O 1.44 -1.25 2.93
H 0.85 0.60 -0.46
H -0.03 -2.24 4.00
H -0.23 0.27 4.10
C 0.25 1.14 -2.47
H -0.27 0.17 -4.99
C 0.09 1.21 -0.96
C -0.21 -0.62 -4.24
H 2.48 -1.23 -3.77
C -0.49 -1.63 0.74
C 0.65 -0.17 -3.10
N 0.13 2.56 -0.43
H -1.59 2.29 1.49
Cl 3.26 0.37 -2.21
O 1.47 3.05 -0.66
H 0.20 -1.52 -4.69
H -0.92 -2.27 -0.02
SMILES: C[C@@]1(C(=O)[C@@H](NO)S[C@H]2CN[C@@H](O)C[C@@H]2N)O[C@@H]1Cl